**Conformers, computed (gas phase, atoms numbered as in the SMILES, hydrogens last, from a machine-learned potential, ±0.4 kJ/mol)**

C#C[C@H]1C[C@](NC(C)=O)(C(=O)CCOC(C)=O)O1:

conformer: shape | ΔE (kJ/mol)
1: C4-C5-N6-C7 -174°; C5-N6-C7-C8 -172°; C4-C5-C10-O11 64°; C5-C10-C12-C13 -169°; C10-C12-C13-O14 66° | 0.00
2: C4-C5-N6-C7 -72°; C5-N6-C7-C8 179°; C4-C5-C10-O11 -25°; C5-C10-C12-C13 42°; C10-C12-C13-O14 46°; hydrogen bond N6-H···O17 2.15 Å | 2.79
3: C4-C5-N6-C7 -80°; C5-N6-C7-C8 175°; C4-C5-C10-O11 -7°; C5-C10-C12-C13 168°; C10-C12-C13-O14 -168° | 3.92
4: C4-C5-N6-C7 -172°; C5-N6-C7-C8 -171°; C4-C5-C10-O11 61°; C5-C10-C12-C13 -160°; C10-C12-C13-O14 -178° | 4.46
5: C4-C5-N6-C7 -165°; C5-N6-C7-C8 -173°; C4-C5-C10-O11 58°; C5-C10-C12-C13 -159°; C10-C12-C13-O14 -163° | 6.59

C#C[C@H]1C[C@@](NC(C)=O)(C(=O)CCOC(C)=O)O1:

1: C4-C5-N6-C7 -46°; C5-N6-C7-C8 -173°; C4-C5-C10-O11 -91°; C5-C10-C12-C13 81°; C10-C12-C13-O14 70°; hydrogen bond N6-H···O17 2.17 Å | 0.00
2: C4-C5-N6-C7 -46°; C5-N6-C7-C8 -176°; C4-C5-C10-O11 -122°; C5-C10-C12-C13 -136°; C10-C12-C13-O14 67° | 4.02
3: C4-C5-N6-C7 -45°; C5-N6-C7-C8 -177°; C4-C5-C10-O11 -121°; C5-C10-C12-C13 90°; C10-C12-C13-O14 51° | 5.02
4: C4-C5-N6-C7 -44°; C5-N6-C7-C8 178°; C4-C5-C10-O11 -115°; C5-C10-C12-C13 -168°; C10-C12-C13-O14 -179° | 9.29
5: C4-C5-N6-C7 -45°; C5-N6-C7-C8 -178°; C4-C5-C10-O11 -117°; C5-C10-C12-C13 85°; C10-C12-C13-O14 57° | 11.83

C#C[C@H]1C[C@H](NC(C)=O)N1C#N:

1: C4-C5-N6-C7 -48°; C5-N6-C7-C8 -167° | 0.00
2: C4-C5-N6-C7 136°; C5-N6-C7-C8 176° | 3.22
3: C4-C5-N6-C7 -49°; C5-N6-C7-C8 -170° | 5.48
4: C4-C5-N6-C7 163°; C5-N6-C7-C8 -13° | 6.97
5: C4-C5-N6-C7 77°; C5-N6-C7-C8 171° | 9.62

C#C[C@H]1C[C@@H](NC(C)=O)N1C#N:

1: C4-C5-N6-C7 -136°; C5-N6-C7-C8 -175° | 0.00
2: C4-C5-N6-C7 -136°; C5-N6-C7-C8 -176° | 0.05
3: C4-C5-N6-C7 -162°; C5-N6-C7-C8 -165° | 0.82
4: C4-C5-N6-C7 -163°; C5-N6-C7-C8 13° | 5.86
5: C4-C5-N6-C7 -170°; C5-N6-C7-C8 10° | 11.04